# Conformers (computed, gas phase, atoms numbered as in the SMILES, hydrogens last, from a machine-learned potential, ±0.4 kJ/mol)

## C=C[C@H](OC/C=C/N(C)C)B(O)O

| conformer | shape | energy above the lowest (kJ/mol) |
| --- | --- | --- |
| 1 | C1-C2-C3-O4 -129°; C2-C3-O4-C5 66°; C3-O4-C5-C6 66°; O4-C5-C6-C7 -115°; C6-C7-N8-C9 -148°; hydrogen bond O12-H···O4 2.07 Å | 0.00 |
| 2 | C1-C2-C3-O4 -131°; C2-C3-O4-C5 67°; C3-O4-C5-C6 67°; O4-C5-C6-C7 -110°; C6-C7-N8-C9 9°; hydrogen bond O12-H···O4 2.07 Å | 0.05 |
| 3 | C1-C2-C3-O4 -136°; C2-C3-O4-C5 65°; C3-O4-C5-C6 64°; O4-C5-C6-C7 -116°; C6-C7-N8-C9 -149°; hydrogen bond O12-H···O4 2.12 Å | 3.20 |

## C=C[C@H](OC/C=C/N(C)C)C(C)(C)C

| conformer | shape | energy above the lowest (kJ/mol) |
| --- | --- | --- |
| 1 | C1-C2-C3-O4 -123°; C2-C3-O4-C5 74°; C3-O4-C5-C6 71°; O4-C5-C6-C7 -116°; C6-C7-N8-C9 -146° | 0.00 |
| 2 | C1-C2-C3-O4 12°; C2-C3-O4-C5 83°; C3-O4-C5-C6 73°; O4-C5-C6-C7 -119°; C6-C7-N8-C9 -9° | 1.82 |
| 3 | C1-C2-C3-O4 -121°; C2-C3-O4-C5 72°; C3-O4-C5-C6 175°; O4-C5-C6-C7 112°; C6-C7-N8-C9 -146° | 4.20 |
| 4 | C1-C2-C3-O4 -123°; C2-C3-O4-C5 75°; C3-O4-C5-C6 -172°; O4-C5-C6-C7 -117°; C6-C7-N8-C9 -147° | 4.57 |

## C=C[C@H](OC/C=C\N(C)C)C(C)(C)C

| conformer | shape | energy above the lowest (kJ/mol) |
| --- | --- | --- |
| 1 | C1-C2-C3-O4 -124°; C2-C3-O4-C5 69°; C3-O4-C5-C6 -179°; O4-C5-C6-C7 -100°; C6-C7-N8-C9 56° | 0.00 |
| 2 | C1-C2-C3-O4 -120°; C2-C3-O4-C5 72°; C3-O4-C5-C6 174°; O4-C5-C6-C7 80°; C6-C7-N8-C9 -11° | 1.37 |
| 3 | C1-C2-C3-O4 -126°; C2-C3-O4-C5 68°; C3-O4-C5-C6 180°; O4-C5-C6-C7 -94°; C6-C7-N8-C9 29° | 1.74 |
| 4 | C1-C2-C3-O4 -122°; C2-C3-O4-C5 73°; C3-O4-C5-C6 178°; O4-C5-C6-C7 122°; C6-C7-N8-C9 -149° | 3.76 |
| 5 | C1-C2-C3-O4 15°; C2-C3-O4-C5 81°; C3-O4-C5-C6 -172°; O4-C5-C6-C7 -121°; C6-C7-N8-C9 9° | 5.95 |

## C=C[C@H](OC/C=C\N(C)C)C(N)=O

| conformer | shape | energy above the lowest (kJ/mol) |
| --- | --- | --- |
| 1 | C1-C2-C3-O4 -3°; C2-C3-O4-C5 155°; C3-O4-C5-C6 172°; O4-C5-C6-C7 81°; C6-C7-N8-C9 6° | 0.00 |
| 2 | C1-C2-C3-O4 -112°; C2-C3-O4-C5 85°; C3-O4-C5-C6 73°; O4-C5-C6-C7 46°; C6-C7-N8-C9 40° | 0.60 |
| 3 | C1-C2-C3-O4 -3°; C2-C3-O4-C5 155°; C3-O4-C5-C6 178°; O4-C5-C6-C7 -116°; C6-C7-N8-C9 -7° | 4.89 |
| 4 | C1-C2-C3-O4 -4°; C2-C3-O4-C5 141°; C3-O4-C5-C6 67°; O4-C5-C6-C7 -102°; C6-C7-N8-C9 -97° | 5.19 |
| 5 | C1-C2-C3-O4 -2°; C2-C3-O4-C5 160°; C3-O4-C5-C6 177°; O4-C5-C6-C7 -129°; C6-C7-N8-C9 7° | 5.93 |

## C=C[C@H](OC/C=C/N(C)C)C1CC1

| conformer | shape | energy above the lowest (kJ/mol) |
| --- | --- | --- |
| 1 | C1-C2-C3-O4 -124°; C2-C3-O4-C5 69°; C3-O4-C5-C6 68°; O4-C5-C6-C7 -113°; C6-C7-N8-C9 147° | 0.00 |
| 2 | C1-C2-C3-O4 -121°; C2-C3-O4-C5 72°; C3-O4-C5-C6 176°; O4-C5-C6-C7 110°; C6-C7-N8-C9 -8° | 3.79 |
| 3 | C1-C2-C3-O4 -121°; C2-C3-O4-C5 72°; C3-O4-C5-C6 -175°; O4-C5-C6-C7 -110°; C6-C7-N8-C9 145° | 5.93 |
| 4 | C1-C2-C3-O4 -4°; C2-C3-O4-C5 125°; C3-O4-C5-C6 -68°; O4-C5-C6-C7 114°; C6-C7-N8-C9 -8° | 7.48 |
| 5 | C1-C2-C3-O4 -125°; C2-C3-O4-C5 114°; C3-O4-C5-C6 -66°; O4-C5-C6-C7 120°; C6-C7-N8-C9 9° | 7.82 |

## C=C[C@H](OC/C=C\N(C)C)Oc1ccccc1

| conformer | shape | energy above the lowest (kJ/mol) |
| --- | --- | --- |
| 1 | C1-C2-C3-O4 -118°; C2-C3-O4-C5 168°; C3-O4-C5-C6 -67°; O4-C5-C6-C7 108°; C6-C7-N8-C9 157° | 0.00 |
| 2 | C1-C2-C3-O4 -20°; C2-C3-O4-C5 165°; C3-O4-C5-C6 -171°; O4-C5-C6-C7 -100°; C6-C7-N8-C9 24° | 2.59 |
| 3 | C1-C2-C3-O4 -19°; C2-C3-O4-C5 165°; C3-O4-C5-C6 -173°; O4-C5-C6-C7 -100°; C6-C7-N8-C9 21° | 3.27 |
| 4 | C1-C2-C3-O4 126°; C2-C3-O4-C5 153°; C3-O4-C5-C6 68°; O4-C5-C6-C7 -116°; C6-C7-N8-C9 4° | 5.61 |
| 5 | C1-C2-C3-O4 -27°; C2-C3-O4-C5 -66°; C3-O4-C5-C6 -156°; O4-C5-C6-C7 -92°; C6-C7-N8-C9 156° | 7.95 |